Calculated conformers of COc1nc(F)sc1O (isolated molecules, atoms numbered as in the SMILES, hydrogens last, machine-learned potential, ±0.1 kcal/mol)

{"conformer": "1", "shape": "C1-O2-C3-N4 -16°; S7-C8-O9-H13 -179°", "delta_e_kcal_per_mol": 0.00}
{"conformer": "2", "shape": "C1-O2-C3-N4 179°; S7-C8-O9-H13 79°", "delta_e_kcal_per_mol": 3.23}